Computed positions (Å), relaxed positions (Å), forces (kJ/mol/Å, ±0.9) and work on the way back, half of force times distance (kJ/mol), distorted molecules. Atoms in the order of the SMILES, hydrogens last

# C=C/C=C(\C(=O)S(C)(=O)=O)[Si](C)(C)C

Positions:
C1 0.234 -1.256 3.943
C2 -0.277 -0.812 2.787
C3 0.489 -0.807 1.539
C4 0.009 -0.480 0.336
C5 -1.357 -0.050 0.108
O6 -2.279 -0.781 -0.188
S7 -1.672 1.775 0.281
C8 -3.354 1.888 -0.201
O9 -1.537 2.015 1.697
O10 -0.793 2.397 -0.666
Si11 1.189 -0.414 -1.172
C12 0.142 -0.264 -2.665
C13 2.172 -2.051 -1.171
C14 2.360 1.054 -1.017
H15 1.213 -1.533 3.985
H16 -0.402 -1.226 4.809
H17 -1.306 -0.485 2.696
H18 1.502 -1.129 1.676
H19 -3.554 3.016 -0.107
H20 -4.007 1.365 0.398
H21 -3.399 1.638 -1.264
H22 -0.382 0.701 -2.790
H23 0.735 -0.314 -3.612
H24 -0.639 -1.059 -2.750
H25 2.700 -2.174 -0.307
H26 1.471 -2.849 -1.291
H27 2.827 -2.026 -2.043
H28 1.790 1.962 -0.973
H29 2.961 0.893 -0.127
H30 3.064 1.066 -1.885

Relaxed positions:
C1 0.220 -1.224 3.932
C2 -0.297 -0.829 2.762
C3 0.489 -0.805 1.540
C4 0.049 -0.456 0.314
C5 -1.361 -0.064 0.122
O6 -2.290 -0.765 -0.182
S7 -1.658 1.746 0.298
C8 -3.333 1.921 -0.226
O9 -1.570 2.061 1.695
O10 -0.801 2.409 -0.646
Si11 1.196 -0.420 -1.193
C12 0.136 -0.266 -2.715
C13 2.138 -2.031 -1.201
C14 2.361 1.021 -1.027
H15 1.251 -1.542 4.007
H16 -0.372 -1.233 4.835
H17 -1.327 -0.501 2.711
H18 1.528 -1.106 1.648
H19 -3.545 2.984 -0.135
H20 -3.973 1.339 0.428
H21 -3.421 1.593 -1.257
H22 -0.382 0.694 -2.729
H23 0.752 -0.323 -3.615
H24 -0.608 -1.062 -2.767
H25 2.706 -2.170 -0.280
H26 1.461 -2.878 -1.310
H27 2.846 -2.052 -2.032
H28 1.801 1.955 -0.980
H29 2.960 0.937 -0.120
H30 3.042 1.066 -1.878

Forces:
C1 -258.3 116.2 -55.8
C2 -8.0 -15.5 -63.8
C3 -61.6 -5.6 110.9
C4 113.1 42.5 -82.6
C5 -117.6 -39.9 6.4
O6 26.3 55.9 5.0
S7 78.1 -177.1 85.2
C8 107.5 345.5 -169.1
O9 -23.2 39.8 -51.0
O10 -34.3 53.0 -5.8
Si11 56.5 -25.5 57.6
C12 -82.3 -9.5 -185.0
C13 -160.7 164.1 -232.6
C14 32.1 -111.8 -74.1
H15 233.4 -82.4 37.4
H16 18.6 -19.0 32.2
H17 0.7 1.1 26.9
H18 57.3 -10.8 -27.7
H19 15.7 -150.7 -11.3
H20 -108.6 -126.6 124.9
H21 -14.0 -14.2 25.2
H22 17.6 -28.8 49.3
H23 -16.5 -21.0 71.0
H24 58.3 47.5 16.0
H25 148.8 -36.2 216.5
H26 -37.2 -62.8 -6.1
H27 12.5 -12.7 12.9
H28 -5.7 48.6 11.5
H29 7.0 27.9 22.2
H30 -55.7 8.0 53.9

Work:
C1 4.0
C2 1.0
C3 0.0
C4 3.7
C5 0.6
O6 0.3
S7 3.8
C8 8.9
O9 1.3
O10 0.4
Si11 -0.3
C12 4.9
C13 7.9
C14 2.2
H15 5.2
H16 0.8
H17 0.2
H18 1.0
H19 2.6
H20 1.7
H21 0.6
H22 1.6
H23 -0.2
H24 0.7
H25 3.3
H26 1.2
H27 0.4
H28 -0.2
H29 0.7
H30 0.8

Sum of the work: 59.0 kJ/mol. Energy above the relaxed shape: 58.2 kJ/mol

# FC(F)/C=C/c1cccc(C(F)(F)F)c1

Positions:
F1 1.229 -4.002 2.350
C2 0.760 -2.756 2.794
F3 -0.125 -2.986 3.766
C4 0.074 -2.102 1.756
C5 0.529 -0.877 1.305
C6 -0.044 -0.101 0.224
C7 -1.411 -0.532 -0.362
C8 -1.928 0.098 -1.414
C9 -1.317 1.265 -1.874
C10 -0.116 1.689 -1.361
C11 0.795 2.863 -1.835
F12 1.503 3.427 -0.862
F13 -0.088 3.827 -2.385
F14 1.622 2.537 -2.855
C15 0.560 1.048 -0.232
H16 1.642 -2.229 3.000
H17 -0.733 -2.665 1.243
H18 1.513 -0.471 1.567
H19 -1.702 -1.407 -0.130
H20 -2.872 -0.097 -1.812
H21 -1.440 2.073 -2.724
H22 1.393 1.248 0.187

Relaxed positions:
F1 1.250 -4.031 2.403
C2 0.832 -2.797 2.796
F3 -0.013 -2.997 3.845
C4 0.118 -2.118 1.686
C5 0.520 -0.932 1.225
C6 -0.101 -0.164 0.142
C7 -1.324 -0.523 -0.436
C8 -1.870 0.230 -1.464
C9 -1.210 1.360 -1.935
C10 0.000 1.728 -1.360
C11 0.740 2.921 -1.890
F12 1.507 3.490 -0.954
F13 -0.092 3.858 -2.351
F14 1.550 2.586 -2.905
C15 0.551 0.975 -0.331
H16 1.698 -2.244 3.157
H17 -0.734 -2.651 1.285
H18 1.397 -0.476 1.674
H19 -1.858 -1.390 -0.074
H20 -2.817 -0.057 -1.897
H21 -1.635 1.955 -2.731
H22 1.491 1.277 0.111

Forces:
F1 -44.4 40.5 40.7
C2 40.5 -231.2 -68.5
F3 31.1 -24.4 122.5
C4 -58.8 258.1 -337.9
C5 -8.7 -159.0 -27.0
C6 -367.5 -83.6 -96.0
C7 613.0 498.5 6.1
C8 -33.3 203.4 -52.9
C9 233.1 370.8 -220.6
C10 372.9 2.7 275.0
C11 -293.6 48.1 -182.9
F12 -34.0 -26.6 -61.1
F13 154.3 -76.3 81.6
F14 -35.5 11.3 103.6
C15 -718.7 -260.8 -369.9
H16 102.7 71.0 154.4
H17 35.9 67.9 65.0
H18 -40.4 -33.9 77.5
H19 -244.2 -565.6 206.6
H20 -118.5 -90.2 -58.1
H21 -139.4 -233.4 117.2
H22 553.5 212.7 224.8

Work:
F1 0.0
C2 6.1
F3 6.7
C4 8.5
C5 5.5
C6 17.0
C7 28.7
C8 13.8
C9 36.8
C10 21.8
C11 14.5
F12 1.9
F13 -0.1
F14 -1.0
C15 31.1
H16 14.5
H17 1.8
H18 6.6
H19 20.0
H20 -2.6
H21 27.0
H22 21.7

Sum of the work: 280.2 kJ/mol. Energy above the relaxed shape: 283.3 kJ/mol

# O=C(NF)Nc1ccco1

Positions:
O1 -1.569 0.738 -1.674
C2 -0.320 0.479 -1.807
N3 0.214 0.568 -3.090
F4 1.376 -0.226 -3.231
N5 0.545 0.095 -0.800
C6 0.140 -0.059 0.449
C7 -0.995 0.195 1.199
C8 -0.711 -0.207 2.479
C9 0.676 -0.539 2.612
O10 1.217 -0.439 1.351
H11 -0.423 0.157 -3.818
H12 1.426 -0.160 -1.123
H13 -1.888 0.437 0.806
H14 -1.276 -0.065 3.403
H15 1.350 -0.834 3.354

Relaxed positions:
O1 -1.509 0.713 -1.659
C2 -0.344 0.429 -1.811
N3 0.229 0.577 -3.102
F4 1.396 -0.213 -3.235
N5 0.528 0.055 -0.848
C6 0.172 -0.059 0.487
C7 -0.967 0.149 1.189
C8 -0.621 -0.168 2.547
C9 0.679 -0.533 2.549
O10 1.188 -0.471 1.276
H11 -0.413 0.201 -3.791
H12 1.470 -0.184 -1.107
H13 -1.907 0.476 0.790
H14 -1.268 -0.125 3.405
H15 1.367 -0.848 3.309

Forces:
O1 423.8 -65.2 -20.8
C2 -402.2 -10.7 125.6
N3 -38.4 -46.9 -138.4
F4 23.2 2.8 20.7
N5 -185.9 134.5 -348.9
C6 95.3 -29.0 520.9
C7 298.5 -132.9 -151.1
C8 316.1 -46.6 412.6
C9 -355.8 118.2 -286.2
O10 -158.8 26.4 -164.4
H11 53.8 69.9 120.9
H12 172.6 -57.6 -4.2
H13 -264.0 90.2 -115.4
H14 -26.5 -22.3 -66.1
H15 48.3 -30.9 94.7

Work:
O1 13.4
C2 4.8
N3 0.3
F4 0.2
N5 7.3
C6 11.4
C7 8.0
C8 27.3
C9 8.8
O10 8.0
H11 3.4
H12 4.5
H13 5.2
H14 0.5
H15 -1.5

Sum of the work: 101.7 kJ/mol. Energy above the relaxed shape: 105.6 kJ/mol

# FC(F)[C@H]1C[C@@H]1C(F)F

Positions:
F1 0.758 -2.563 1.495
C2 -0.073 -1.493 1.071
F3 -0.870 -2.406 -0.001
C4 0.286 -0.358 0.414
C5 0.808 -0.149 -0.743
C6 -0.464 0.309 -0.619
C7 -0.346 1.900 -0.550
F8 0.682 2.460 -0.017
F9 -1.436 2.235 0.411
H10 -0.698 -1.429 1.987
H11 0.886 0.081 1.241
H12 1.703 0.409 -1.036
H13 0.894 -1.233 -1.530
H14 -1.504 -0.054 -0.807
H15 -0.668 2.328 -1.680

Relaxed positions:
F1 0.906 -2.433 1.437
C2 -0.131 -1.636 1.064
F3 -0.833 -2.319 0.119
C4 0.388 -0.353 0.509
C5 0.844 -0.293 -0.918
C6 -0.432 0.382 -0.507
C7 -0.498 1.870 -0.442
F8 0.690 2.388 -0.027
F9 -1.435 2.256 0.466
H10 -0.778 -1.508 1.931
H11 0.933 0.245 1.224
H12 1.699 0.331 -1.124
H13 0.751 -1.188 -1.512
H14 -1.354 -0.080 -0.827
H15 -0.748 2.336 -1.393

Forces:
F1 50.9 241.5 -83.6
C2 -403.6 -899.8 75.7
F3 87.7 224.7 205.1
C4 144.0 154.3 921.3
C5 779.3 -656.4 -1330.1
C6 -418.6 586.3 94.3
C7 -611.4 -91.0 -102.1
F8 159.4 3.7 -3.5
F9 138.4 -4.0 -189.3
H10 -10.4 52.0 -113.7
H11 -81.5 123.9 -22.3
H12 -67.9 25.7 64.1
H13 -14.9 291.5 228.5
H14 144.5 13.4 -58.3
H15 104.0 -65.7 313.9

Work:
F1 21.9
C2 75.8
F3 23.7
C4 51.5
C5 177.7
C6 20.0
C7 42.3
F8 0.5
F9 -5.2
H10 1.5
H11 8.4
H12 -3.7
H13 9.7
H14 11.2
H15 40.6

Sum of the work: 476.0 kJ/mol. Energy above the relaxed shape: 508.5 kJ/mol